## Conformers (computed, isolated molecules, atoms numbered as in the SMILES, hydrogens last, from a machine-learned potential, ±0.004 eV)

### COC(=O)[C@H]1C[C@@H](C(F)(F)F)C(=O)O1

conformer: shape | ΔE (eV)
1: C1-O2-C3-O4 -3°; O2-C3-C5-C6 -130°; C6-C7-C8-F9 57° | 0.000
2: C1-O2-C3-O4 1°; O2-C3-C5-C6 -86°; C6-C7-C8-F9 63° | 0.018
3: C1-O2-C3-O4 0°; O2-C3-C5-C6 58°; C6-C7-C8-F9 176° | 0.041
4: C1-O2-C3-O4 -1°; O2-C3-C5-C6 -151°; C6-C7-C8-F9 -175° | 0.041
5: C1-O2-C3-O4 180°; O2-C3-C5-C6 -176°; C6-C7-C8-F9 -175° | 0.339

### COC(=O)[C@H]1C[C@@H](C(N)=O)C(=O)O1

1: C1-O2-C3-O4 5°; O2-C3-C5-C6 81°; C6-C7-C8-N9 166°; C7-C8-N9-H21 -173°; hydrogen bond N9-H···O12 2.22 Å | 0.000
2: C1-O2-C3-O4 -6°; O2-C3-C5-C6 -90°; C6-C7-C8-N9 168°; C7-C8-N9-H21 -176°; hydrogen bond N9-H···O12 2.21 Å | 0.003
3: C1-O2-C3-O4 1°; O2-C3-C5-C6 -84°; C6-C7-C8-N9 163°; C7-C8-N9-H21 -21°; hydrogen bond N9-H···O12 2.06 Å | 0.085
4: C1-O2-C3-O4 0°; O2-C3-C5-C6 -89°; C6-C7-C8-N9 161°; C7-C8-N9-H21 -175°; hydrogen bond N9-H···O12 2.05 Å | 0.087
5: C1-O2-C3-O4 1°; O2-C3-C5-C6 80°; C6-C7-C8-N9 160°; C7-C8-N9-H21 -19°; hydrogen bond N9-H···O12 2.04 Å | 0.088

### COC(=O)[C@H]1C[C@H](C(N)=O)OC1=O

1: C1-O2-C3-O4 -3°; O2-C3-C5-C6 148°; C6-C7-C8-N9 -125°; C7-C8-N9-H21 -175° | 0.000
2: C1-O2-C3-O4 -2°; O2-C3-C5-C6 155°; C6-C7-C8-N9 -118°; C7-C8-N9-H21 -178° | 0.015
3: C1-O2-C3-O4 3°; O2-C3-C5-C6 -55°; C6-C7-C8-N9 -123°; C7-C8-N9-H21 -7° | 0.040
4: C1-O2-C3-O4 1°; O2-C3-C5-C6 -61°; C6-C7-C8-N9 -117°; C7-C8-N9-H21 -5° | 0.048

### COC(=O)[C@H]1C[C@@H](C(N)=O)OC1=O

1: C1-O2-C3-O4 -4°; O2-C3-C5-C6 149°; C6-C7-C8-N9 110°; C7-C8-N9-H21 -180° | 0.000
2: C1-O2-C3-O4 2°; O2-C3-C5-C6 -55°; C6-C7-C8-N9 115°; C7-C8-N9-H21 4° | 0.036

### COC(=O)[C@H]1C[C@H](C=O)C(=O)O1

1: C1-O2-C3-O4 1°; O2-C3-C5-C6 100°; C6-C7-C8-O9 8° | 0.000
2: C1-O2-C3-O4 2°; O2-C3-C5-C6 -80°; C6-C7-C8-O9 10° | 0.024
3: C1-O2-C3-O4 1°; O2-C3-C5-C6 88°; C6-C7-C8-O9 4° | 0.065
4: C1-O2-C3-O4 -2°; O2-C3-C5-C6 -161°; C6-C7-C8-O9 0° | 0.087

### COC(=O)[C@H]1C[C@@H](C=O)C(=O)O1

1: C1-O2-C3-O4 -4°; O2-C3-C5-C6 -87°; C6-C7-C8-O9 -15° | 0.000
2: C1-O2-C3-O4 3°; O2-C3-C5-C6 89°; C6-C7-C8-O9 -20° | 0.000
3: C1-O2-C3-O4 1°; O2-C3-C5-C6 -83°; C6-C7-C8-O9 -10° | 0.078